Bond strengths of C=Cc1ccc2nc(C#N)[nH]c2c1, computed (isolated molecules, 298.15 K, from a machine-learned potential, ±0.6 kcal/mol):

bond	radicals formed	bond dissociation enthalpy (kcal/mol)
C-C	vinyl radical, [CH]=C + N#Cc1nc2cc[c]cc2[nH]1	116.5
C-C	C=Cc1ccc2n[c][nH]c2c1 + [C]#N	132.9
C-H	[CH]=Cc1ccc2nc(C#N)[nH]c2c1 + hydrogen atom, [H]	111.0
C-H	C=[C]c1ccc2nc(C#N)[nH]c2c1 + hydrogen atom, [H]	102.6
C-H	C=Cc1[c]cc2nc(C#N)[nH]c2c1 + hydrogen atom, [H]	112.7
C-H	C=Cc1c[c]c2nc(C#N)[nH]c2c1 + hydrogen atom, [H]	115.0
N-H	C=Cc1ccc2c(c1)[N]C(C#N)=N2 + hydrogen atom, [H]	96.4
C-H	C=Cc1[c]c2[nH]c(C#N)nc2cc1 + hydrogen atom, [H]	114.0